## Geometry, calculated (isolated molecules, Å, at the energy minimum)

### COc1ccc([C@H](NCCl)C(=O)O)cc1, C10H12ClNO3

27
COc1ccc([C@H](NCCl)C(=O)O)cc1 C10H12ClNO3
H -1.0822 -1.5392 -1.4855
C 1.1527 1.4834 1.0731
H 1.7328 -2.1707 -3.8039
H 1.3846 1.2642 -1.0429
C -0.4498 0.0140 2.1230
C -0.7217 -0.5492 0.8757
O 0.8415 1.6481 3.3784
O -2.3204 0.5078 -2.0801
H -2.6895 1.2006 -2.6422
C -0.0694 -0.1118 -0.2658
Cl -0.2267 -3.4166 -3.3607
N 0.8672 -1.1621 -2.2378
H 0.6119 1.8046 5.3642
O -0.5591 0.9192 -3.4049
H -1.4565 -1.3403 0.8023
H -0.9719 -0.3506 2.9936
C 0.4926 1.0325 2.2200
C 0.1931 1.2126 4.5578
H -0.8834 1.3825 4.5015
C -1.0522 0.3206 -2.4878
H 0.3848 0.1548 4.7455
H 1.4289 -1.6640 -1.5650
C 0.8729 0.9164 -0.1554
H 1.8791 2.2769 1.1735
H 0.2502 -1.2577 -4.2036
C -0.3667 -0.7203 -1.6159
C 0.7571 -1.8554 -3.4571

Rotational constants (GHz): 1.056, 0.244, 0.227

### Cc1ccc2ccc(C#N)cc2n1, C11H8N2

21
Cc1ccc2ccc(C#N)cc2n1 C11H8N2
H 3.7710 -1.4928 0.8846
C -1.4294 0.1244 1.1813
H 2.9074 -0.6875 -1.6028
C 1.0387 0.3410 -1.5825
C -0.1460 0.5719 -0.8423
H -3.1168 2.2339 -0.8803
N -4.5755 1.3177 2.1221
C 1.7798 -1.1034 0.2012
N 0.6941 -0.9068 0.9130
C 2.8254 -2.0201 0.7583
H -1.0912 1.8999 -2.2575
C -1.1906 1.4096 -1.2984
C 1.9911 -0.4869 -1.0653
H -1.5084 -0.3739 2.1360
H 3.0040 -2.8528 0.0778
H 2.5004 -2.4064 1.7191
C -2.3145 1.5964 -0.5400
C -3.6143 1.1484 1.4986
H 1.1720 0.8200 -2.5435
C -0.2665 -0.0779 0.4074
C -2.4307 0.9453 0.7134

Rotational constants (GHz): 2.083, 0.493, 0.399

### COC(=O)c1noc(CNc2ccsc2)n1, C9H9N3O3S

25
COC(=O)c1noc(CNc2ccsc2)n1 C9H9N3O3S
C 2.3681 0.7542 -0.5779
C 0.2227 -1.2878 0.3985
H 1.8608 0.1687 -1.3257
C -4.9998 0.2187 -1.3726
H 1.5923 -2.7018 1.1778
H -5.7939 0.5165 -0.6989
O -2.7070 -0.5963 -2.3820
O -0.4442 -0.8241 1.4647
H -4.7529 1.0224 -2.0607
N 2.4809 -0.8422 1.3050
C 3.3359 1.4720 1.4092
N -0.4622 -1.2527 -0.6975
H 2.0385 -1.9966 -0.3707
S 2.8692 2.3551 -0.9398
H 3.6746 1.3966 2.4316
O -3.8759 -0.0713 -0.5300
C -1.6527 -0.7238 -0.2640
H -5.2816 -0.6648 -1.9384
C 1.6249 -1.7723 0.6110
C 3.4923 2.5816 0.6343
N -1.7047 -0.4444 1.0102
H 2.2696 -0.7709 2.2877
C 2.6875 0.4098 0.7101
H 3.9475 3.5172 0.9101
C -2.7898 -0.4636 -1.1920

Rotational constants (GHz): 0.900, 0.241, 0.213

### C=C(C)/C=N/C(=O)CNC(C)=O, C8H12N2O2

24
C=C(C)/C=N/C(=O)CNC(C)=O C8H12N2O2
H -0.3204 -4.6668 1.8236
H 0.8611 -0.5323 2.1981
H 0.5956 -3.9493 0.4850
C -0.8228 2.8166 -2.2431
H -1.3309 0.6795 -0.7105
H 0.6742 4.3969 -2.1941
C 0.4511 -2.7576 3.4639
C 0.6680 0.1632 -0.1732
C -0.1571 -3.7586 1.2487
O -1.9154 2.4118 -2.6034
C -0.3384 4.2122 -2.5450
H 0.7646 -1.9112 4.0600
C 0.2750 -2.6388 2.1403
C 0.5227 -1.3341 1.5374
H -0.3738 0.0213 -2.0116
H 0.2883 -3.6965 3.9731
H -0.3840 4.3693 -3.6195
H -1.0164 4.9214 -2.0758
N 0.3476 -1.1270 0.2867
O 1.6718 0.7628 0.1412
H 0.9169 2.3769 -1.2089
H -1.0747 -3.4952 0.7250
C -0.3348 0.7013 -1.1574
N 0.0318 2.0339 -1.5404

Rotational constants (GHz): 2.749, 0.317, 0.299

### C=C(C)/C=N\C(=O)CNC(C)=O, C8H12N2O2

24
C=C(C)/C=N\C(=O)CNC(C)=O C8H12N2O2
C 2.7524 -2.6835 0.6400
H -1.3722 4.2538 0.6276
C -1.8149 -0.1625 0.1857
H 3.7175 -2.2599 0.8779
C -1.3141 3.5481 -0.1967
C 1.8746 -0.4377 0.0093
O -0.6588 -0.3431 -1.9128
C -1.1588 2.1612 0.3697
H -2.4881 1.4400 -0.9816
N -0.6255 -2.1566 -0.5085
H -2.1921 3.6527 -0.8294
C 0.4856 -2.6187 -0.0931
H 2.6273 -3.7497 0.7719
H -2.7642 -0.6968 0.2165
H 1.7269 -0.1634 -1.0341
H 1.1401 0.1146 0.5976
H 2.8643 -0.1129 0.3226
H -0.4241 3.7825 -0.7773
N -2.0251 1.2250 -0.1163
H -1.3559 -0.2364 1.1696
H 0.5149 -3.6918 0.0871
C -0.9255 -0.8465 -0.8456
O -0.3290 1.8987 1.2233
C 1.7446 -1.9172 0.1968

Rotational constants (GHz): 1.654, 0.552, 0.472